# Proton affinities (computed, gas phase, 298.15 K, ±0.02 eV)

## CSC1C=CC1

ion formed	atom	proton affinity (eV)
C[SH+]C1C=CC1	S	8.810

## FC(F)(F)OC1=CCC1

ion formed	atom	proton affinity (eV)
FC(F)(F)[OH+]C1=CCC1	O	7.011